**Calculated geometry and vibrations of ClC/C=C/Oc1ccccc1, C9H9ClO (gas phase, Å, at the energy minimum)**

Frequencies (harmonic, cm-1): 29, 41, 97, 116, 204, 239, 305, 336, 419, 422, 498, 548, 606, 625, 704, 718, 769, 833, 838, 855, 908, 914, 960, 982, 1001, 1018, 1044, 1099, 1110, 1157, 1173, 1190, 1210, 1273, 1275, 1316, 1332, 1353, 1362, 1492, 1495, 1531, 1641, 1648, 1728, 3093, 3153, 3160, 3187, 3194, 3199, 3205, 3211, 3216
Zero-point energy: 413 kJ/mol
Entropy at 298.15 K (vibrations below 60 cm^-1 counted as 60): 423.2 J/(mol K)
Rotational constants (GHz): 2.979, 0.340, 0.312

20
C9H9ClO
H 0.199 2.631 1.983
C -0.627 2.336 1.351
H 1.118 -2.134 1.741
C -0.657 1.118 0.816
H -2.121 3.724 2.014
H -2.519 2.871 0.513
C 0.533 -0.791 0.189
C 0.374 -0.580 -1.175
C 1.295 -3.028 -0.217
C 1.125 -2.840 -1.586
C -1.715 3.309 1.097
H -1.451 0.783 0.159
H 0.052 0.382 -1.547
H 0.546 -1.456 -3.119
C 0.667 -1.617 -2.058
O 0.288 0.186 1.124
C 0.998 -2.008 0.675
H 1.656 -3.974 0.159
Cl -1.112 4.725 0.160
H 1.354 -3.637 -2.277